Calculated reaction energies (gas phase, 298.15 K, ±0.03 eV)

reaction: type; heat of reaction (eV)
CC(C)c1cc[nH]c1C=NO + O[N+](=O)[O-] ⇌ CC(C)c1cc([N+](=O)[O-])[nH]c1C=NO + O: nitration of the aromatic ring with nitric acid; -1.310